## Reaction energies (calculated, gas phase, 298.15 K, ±2 to 4 kJ/mol)

reaction: type, ΔH (kJ/mol)
Cc1ccc(-c2cncs2)cc1 + O[N+](=O)[O-] ⇌ Cc1ccc(-c2scnc2[N+](=O)[O-])cc1 + O: nitration of the aromatic ring with nitric acid, -99.1
Cc1ccc(-c2cncs2)cc1 + ClCl ⇌ ClCc1ccc(-c2cncs2)cc1 + Cl: chlorination of a saturated carbon, -112.7
Cc1ccc(-c2cncs2)cc1 + ClCl ⇌ Cc1ccc(-c2cnc(Cl)s2)cc1 + Cl: chlorination of the aromatic ring, -113.1
Cc1ccc(-c2cncs2)cc1 + ClCl ⇌ Cc1ccc(-c2scnc2Cl)cc1 + Cl: chlorination of the aromatic ring, -114.8
Cc1ccc(-c2cncs2)cc1 + O[N+](=O)[O-] ⇌ Cc1ccc(-c2cncs2)cc1[N+](=O)[O-] + O: nitration of the aromatic ring with nitric acid, -117.1
COC(=S)Cc1ccco1 + C ⇌ CCc1ccco1 + COC=S: exchange of groups with methane, 27.4
COC(=S)Cc1ccco1 + O[N+](=O)[O-] ⇌ COC(=S)Cc1cc([N+](=O)[O-])co1 + O: nitration of the aromatic ring with nitric acid, -113.9
COC(=S)Cc1ccco1 + ClCl ⇌ COC(=S)Cc1cc(Cl)co1 + Cl: chlorination of the aromatic ring, -109.0
COC(=S)Cc1ccco1 + ClCl ⇌ COC(=S)Cc1ccc(Cl)o1 + Cl: chlorination of the aromatic ring, -111.2
COC(=S)Cc1ccco1 + C ⇌ COC(C)=S + Cc1ccco1: exchange of groups with methane, 0.1
COC(=S)Cc1ccco1 + ClCl ⇌ S=C(Cc1ccco1)OCCl + Cl: chlorination of a saturated carbon, -114.6
COC(=S)Cc1ccco1 + ClCl ⇌ COC(=S)C(Cl)c1ccco1 + Cl: chlorination of a saturated carbon, -103.9
COC(=S)Cc1ccco1 + O[N+](=O)[O-] ⇌ COC(=S)Cc1ccc([N+](=O)[O-])o1 + O: nitration of the aromatic ring with nitric acid, -108.0
CC1C(=O)NC(=O)C1c1ccc([N+](=O)[O-])cc1 + 3 [H][H] ⇌ CC1C(=O)NC(=O)C1c1ccc(N)cc1 + 2 O: reduction of the nitro group with hydrogen, -460.9
CC1C(=O)NC(=O)C1c1ccc([N+](=O)[O-])cc1 + ClCl ⇌ CC1C(=O)NC(=O)C1c1ccc([N+](=O)[O-])cc1Cl + Cl: chlorination of the aromatic ring, -118.8
CC1C(=O)NC(=O)C1c1ccc([N+](=O)[O-])cc1 + ClCl ⇌ CC1(Cl)C(=O)NC(=O)C1c1ccc([N+](=O)[O-])cc1 + Cl: chlorination of a saturated carbon, -112.4
CC1C(=O)NC(=O)C1c1ccc([N+](=O)[O-])cc1 + ClCl ⇌ CC1C(=O)NC(=O)C1c1ccc([N+](=O)[O-])c(Cl)c1 + Cl: chlorination of the aromatic ring, -91.9
CC1C(=O)NC(=O)C1c1ccc([N+](=O)[O-])cc1 + ClCl ⇌ CC1C(=O)NC(=O)C1(Cl)c1ccc([N+](=O)[O-])cc1 + Cl: chlorination of a saturated carbon, -103.5
CC1C(=O)NC(=O)C1c1ccc([N+](=O)[O-])cc1 + O[N+](=O)[O-] ⇌ CC1C(=O)NC(=O)C1c1ccc([N+](=O)[O-])cc1[N+](=O)[O-] + O: nitration of the aromatic ring with nitric acid, -107.8
CC1C(=O)NC(=O)C1c1ccc([N+](=O)[O-])cc1 + O[N+](=O)[O-] ⇌ CC1C(=O)NC(=O)C1c1ccc([N+](=O)[O-])c([N+](=O)[O-])c1 + O: nitration of the aromatic ring with nitric acid, -77.8
N#CCCC(=O)NCC(=O)O + O ⇌ N#CCCC(=O)O + NCC(=O)O: hydrolysis of the C(=O)-N bond, 25.1
N#CCCC(=O)NCC(=O)O + C ⇌ CC(=O)NCC(=O)O + CCC#N: exchange of groups with methane, 9.3
N#CCCC(=O)NCC(=O)O + ClCl ⇌ N#CCCC(=O)NC(Cl)C(=O)O + Cl: chlorination of a saturated carbon, -99.9
N#CCCC(=O)NCC(=O)O + CN ⇌ CNC(=O)CNC(=O)CCC#N + O: condensation of the acid with methylamine, -34.0
N#CCCC(=O)NCC(=O)O + ClCl ⇌ N#CC(Cl)CC(=O)NCC(=O)O + Cl: chlorination of a saturated carbon, -99.3
N#CCCC(=O)NCC(=O)O + C ⇌ CCNC(=O)CCC#N + O=CO: exchange of groups with methane, 36.6
N#CCCC(=O)NCC(=O)O ⇌ CNC(=O)CCC#N + O=C=O: loss of carbon dioxide, -24.1
N#CCCC(=O)NCC(=O)O + CO ⇌ COC(=O)CNC(=O)CCC#N + O: esterification with methanol, -22.4
C#CC(C)O[N+](=O)[O-] + [H][H] ⇌ C=CC(C)O[N+](=O)[O-]: hydrogenation of the C#C bond to C=C, -183.1
C#CC(C)O[N+](=O)[O-] + C ⇌ C#C + CC(C)O[N+](=O)[O-]: exchange of groups with methane, 7.0
C#CC(C)O[N+](=O)[O-] + ClCl ⇌ C#CC(CCl)O[N+](=O)[O-] + Cl: chlorination of a saturated carbon, -104.8
C#CC(C)O[N+](=O)[O-] + ClCl ⇌ C#CC(C)(Cl)O[N+](=O)[O-] + Cl: chlorination of a saturated carbon, -103.8
C#CC(C)O[N+](=O)[O-] + C ⇌ C#CCO[N+](=O)[O-] + CC: exchange of groups with methane, 28.1
C#CC(C)O[N+](=O)[O-] + O ⇌ C#CC(C)O + O[N+](=O)[O-]: hydrolysis of the nitrate, 17.0
COC1CC(C(C)(C)C)CO1 + C ⇌ CC(C)C + COC1CC(C)CO1: exchange of groups with methane, 15.2
COC1CC(C(C)(C)C)CO1 + ClCl ⇌ CC(C)(C)C1COC(OCCl)C1 + Cl: chlorination of a saturated carbon, -135.6
COC1CC(C(C)(C)C)CO1 + ClCl ⇌ COC1(Cl)CC(C(C)(C)C)CO1 + Cl: chlorination of a saturated carbon, -145.0